## Proton affinities (computed, gas phase, 298.15 K, from a machine-learned potential, ±2 kJ/mol)

### N#CCOC(=O)C=CCF

| ion formed | atom | proton affinity (kJ/mol) |
| --- | --- | --- |
| N#CCOC(=[OH+])C=CCF | O | 805.6 |
| [NH+]#CCOC(=O)C=CCF | N | 768.2 |
| N#CC[OH+]C(=O)C=CCF | O | 716.0 |

### N#Cc1ccc(COC(=O)C=CF)cc1

| ion formed | atom | proton affinity (kJ/mol) |
| --- | --- | --- |
| N#Cc1ccc(COC(=[OH+])C=CF)cc1 | O | 820.2 |
| [NH+]#Cc1ccc(COC(=O)C=CF)cc1 | N | 817.4 |
| N#Cc1ccc(C[OH+]C(=O)C=CF)cc1 | O | 742.3 |